Computed geometry and vibrations of N[C@@]12CCCC[C@H]1CSCS2, C8H15NS2 (gas phase, Å, at the energy minimum):

Frequencies (harmonic, cm-1): 96, 137, 196, 228, 261, 264, 290, 315, 323, 335, 364, 406, 414, 476, 500, 557, 680, 689, 750, 788, 794, 811, 830, 859, 879, 902, 939, 955, 980, 1034, 1046, 1094, 1100, 1109, 1129, 1152, 1176, 1205, 1215, 1237, 1282, 1291, 1300, 1324, 1354, 1371, 1381, 1387, 1394, 1402, 1442, 1474, 1484, 1488, 1493, 1504, 1662, 3019, 3027, 3032, 3034, 3041, 3044, 3048, 3073, 3076, 3084, 3094, 3098, 3124, 3502, 3588
Zero-point energy: 6.164 eV
Entropy at 298.15 K (vibrations below 60 cm^-1 counted as 60): 417.3 J/(mol K)
Rotational constants (GHz): 1.447, 0.693, 0.548

26
C8H15NS2
N -1.042 -0.956 -0.957
C 0.061 -0.033 -0.776
C -0.424 1.381 -1.105
C -1.504 1.858 -0.141
C -1.002 1.795 1.296
C -0.527 0.389 1.640
C 0.566 -0.087 0.678
C 1.057 -1.467 1.108
S 2.548 -2.049 0.272
C 1.964 -1.957 -1.429
S 1.459 -0.313 -1.955
H -1.374 -0.903 -1.912
H -0.757 -1.913 -0.799
H 0.435 2.055 -1.061
H -0.788 1.394 -2.136
H -2.388 1.229 -0.245
H -1.793 2.877 -0.400
H -1.786 2.107 1.987
H -0.170 2.496 1.420
H -0.133 0.362 2.658
H -1.370 -0.303 1.595
H 1.412 0.602 0.738
H 0.265 -2.213 1.016
H 1.333 -1.433 2.162
H 1.158 -2.674 -1.590
H 2.799 -2.244 -2.064